## Conformers (calculated, gas phase, atoms numbered as in the SMILES, hydrogens last, machine-learned potential, ±0.004 eV)

### CC(=O)N/C=C/C=C\c1ccc(F)cc1

conformer: shape | relative energy (eV)
1: C1-C2-N4-C5 178°; C2-N4-C5-C6 -180°; C5-C6-C7-C8 -177°; C7-C8-C9-C10 -139° | 0.000
2: C1-C2-N4-C5 178°; C2-N4-C5-C6 -179°; C5-C6-C7-C8 176°; C7-C8-C9-C10 140° | 0.001
3: C1-C2-N4-C5 0°; C2-N4-C5-C6 180°; C5-C6-C7-C8 -176°; C7-C8-C9-C10 -140° | 0.060
4: C1-C2-N4-C5 -176°; C2-N4-C5-C6 -9°; C5-C6-C7-C8 -176°; C7-C8-C9-C10 35° | 0.076

### CC(=O)N/C=C\C=C/c1ccc(F)cc1

1: C1-C2-N4-C5 177°; C2-N4-C5-C6 -174°; C5-C6-C7-C8 42°; C7-C8-C9-C10 -151° | 0.000
2: C1-C2-N4-C5 -174°; C2-N4-C5-C6 175°; C5-C6-C7-C8 -42°; C7-C8-C9-C10 -28° | 0.001
3: C1-C2-N4-C5 178°; C2-N4-C5-C6 178°; C5-C6-C7-C8 170°; C7-C8-C9-C10 146° | 0.014
4: C1-C2-N4-C5 1°; C2-N4-C5-C6 -173°; C5-C6-C7-C8 -172°; C7-C8-C9-C10 -145° | 0.068
5: C1-C2-N4-C5 0°; C2-N4-C5-C6 178°; C5-C6-C7-C8 -45°; C7-C8-C9-C10 -32° | 0.117

### CC(=O)N/C=C\C=C\c1ccc(F)cc1

1: C1-C2-N4-C5 -177°; C2-N4-C5-C6 180°; C5-C6-C7-C8 -178°; C7-C8-C9-C10 -173° | 0.000
2: C1-C2-N4-C5 0°; C2-N4-C5-C6 -177°; C5-C6-C7-C8 -179°; C7-C8-C9-C10 7° | 0.050
3: C1-C2-N4-C5 174°; C2-N4-C5-C6 -176°; C5-C6-C7-C8 -37°; C7-C8-C9-C10 161° | 0.074
4: C1-C2-N4-C5 -5°; C2-N4-C5-C6 -179°; C5-C6-C7-C8 -35°; C7-C8-C9-C10 -15° | 0.143
5: C1-C2-N4-C5 -171°; C2-N4-C5-C6 -50°; C5-C6-C7-C8 -178°; C7-C8-C9-C10 20° | 0.170

### CC(=O)N/C=C/C=C/c1ccco1

1: C1-C2-N4-C5 -178°; C2-N4-C5-C6 179°; C5-C6-C7-C8 -180°; C7-C8-C9-C10 -180° | 0.000
2: C1-C2-N4-C5 179°; C2-N4-C5-C6 -180°; C5-C6-C7-C8 180°; C7-C8-C9-C10 0° | 0.050
3: C1-C2-N4-C5 177°; C2-N4-C5-C6 1°; C5-C6-C7-C8 -179°; C7-C8-C9-C10 -179° | 0.075
4: C1-C2-N4-C5 -1°; C2-N4-C5-C6 -179°; C5-C6-C7-C8 -180°; C7-C8-C9-C10 0° | 0.109
5: C1-C2-N4-C5 177°; C2-N4-C5-C6 1°; C5-C6-C7-C8 -179°; C7-C8-C9-C10 1° | 0.135

### CC(=O)N/C=C\C=C/c1ccco1

1: C1-C2-N4-C5 -177°; C2-N4-C5-C6 -179°; C5-C6-C7-C8 -179°; C7-C8-C9-C10 -179° | 0.000
2: C1-C2-N4-C5 176°; C2-N4-C5-C6 -175°; C5-C6-C7-C8 47°; C7-C8-C9-C10 10° | 0.025
3: C1-C2-N4-C5 177°; C2-N4-C5-C6 177°; C5-C6-C7-C8 167°; C7-C8-C9-C10 -20° | 0.026
4: C1-C2-N4-C5 -1°; C2-N4-C5-C6 -179°; C5-C6-C7-C8 -180°; C7-C8-C9-C10 -180° | 0.046
5: C1-C2-N4-C5 0°; C2-N4-C5-C6 -173°; C5-C6-C7-C8 -169°; C7-C8-C9-C10 22° | 0.082

### CC(=O)N/C=C\C=C\c1ccco1

1: C1-C2-N4-C5 -179°; C2-N4-C5-C6 179°; C5-C6-C7-C8 180°; C7-C8-C9-C10 -180° | 0.000
2: C1-C2-N4-C5 0°; C2-N4-C5-C6 180°; C5-C6-C7-C8 180°; C7-C8-C9-C10 180° | 0.060
3: C1-C2-N4-C5 178°; C2-N4-C5-C6 -180°; C5-C6-C7-C8 180°; C7-C8-C9-C10 1° | 0.073
4: C1-C2-N4-C5 173°; C2-N4-C5-C6 -178°; C5-C6-C7-C8 -38°; C7-C8-C9-C10 177° | 0.101
5: C1-C2-N4-C5 178°; C2-N4-C5-C6 -178°; C5-C6-C7-C8 -35°; C7-C8-C9-C10 -10° | 0.155